## Deprotonation enthalpies of CONC(Cl)C(=O)O, computed (isolated molecules, 298.15 K, ±1.9 kJ/mol)

| ion formed | atom | deprotonation enthalpy (kJ/mol) |
| --- | --- | --- |
| CONC(Cl)C(=O)[O-] | O | 1381.8 |